Calculated positions (Å) and forces (kcal/mol/Å, ±0.2), a distorted molecule. Atoms in the order of the SMILES, hydrogens last

O=C1OC[C@@H](C(F)(F)F)[C@H]1c1ccc(F)cc1:

Energy above the relaxed shape: 276.4 kcal/mol

atom x y z Fx Fy Fz
O1 -1.705 2.086 1.124 -31.5 -50.4 15.6
C2 -1.867 0.861 0.954 -37.4 199.1 -55.7
O3 -3.009 0.370 0.417 -25.0 118.7 60.7
C4 -2.860 -0.902 0.207 -491.6 16.0 -24.1
C5 -1.769 -1.273 0.042 709.1 -137.7 -136.1
C6 -0.899 -1.220 -1.561 -165.7 91.2 7.9
F7 0.312 -1.351 -1.791 51.9 -23.6 1.6
F8 -1.221 0.219 -2.120 11.8 -74.5 25.6
F9 -1.685 -2.067 -2.271 27.7 10.5 -7.6
C10 -0.794 0.060 0.780 55.4 -174.0 70.0
C11 0.638 0.444 0.507 115.5 -66.4 -14.4
C12 1.112 1.583 -0.434 -249.9 -110.8 126.7
C13 2.336 1.879 -0.476 121.5 -26.5 -15.1
C14 3.356 0.972 -0.042 61.3 164.8 -83.9
F15 4.700 1.397 -0.279 -53.6 -18.0 7.2
C16 3.127 0.056 0.783 -18.5 -214.8 124.4
C17 1.811 -0.508 0.997 -91.0 116.8 -25.9
H18 -3.158 -1.588 0.998 -43.3 5.5 11.4
H19 -3.404 -1.078 -0.823 -6.2 -9.9 44.7
H20 -1.182 -2.216 0.244 -42.6 15.9 18.2
H21 -0.859 -0.468 1.856 21.8 17.9 -36.1
H22 0.046 1.976 -0.414 48.4 37.8 -41.7
H23 2.538 2.691 -1.025 37.8 68.1 -40.0
H24 3.909 -0.640 1.289 -19.3 41.3 -27.8
H25 1.536 -1.300 1.695 13.3 2.9 -5.6